**Computed electron affinities of radicals (isolated molecules, 298.15 K, ±0.02 eV)**

radical: anion; electron affinity (eV)
CC(C)(C)c1coc([O])n1: CC(C)(C)c1coc([O-])n1; 2.476